Conformers, computed (isolated molecules, atoms numbered as in the SMILES, hydrogens last, from a machine-learned potential, ±0.004 eV)

COC(=O)c1oc(C)cc1C(F)(F)F:

| conformer | shape | energy above the lowest (eV) |
| --- | --- | --- |
| 1 | C1-O2-C3-O4 1°; O2-C3-C5-O6 -179°; C9-C10-C11-F12 -1° | 0.000 |
| 2 | C1-O2-C3-O4 0°; O2-C3-C5-O6 0°; C9-C10-C11-F12 0° | 0.013 |

COC(=O)CC(=O)CC(=O)OC:

| conformer | shape | energy above the lowest (eV) |
| --- | --- | --- |
| 1 | C1-O2-C3-O4 -2°; O2-C3-C5-C6 -163°; C3-C5-C6-O7 -141°; C5-C6-C8-C9 45°; C6-C8-C9-O10 -31° | 0.000 |
| 2 | C1-O2-C3-O4 -1°; O2-C3-C5-C6 -178°; C3-C5-C6-O7 -140°; C5-C6-C8-C9 39°; C6-C8-C9-O10 4° | 0.002 |
| 3 | C1-O2-C3-O4 1°; O2-C3-C5-C6 -162°; C3-C5-C6-O7 118°; C5-C6-C8-C9 -61°; C6-C8-C9-O10 19° | 0.015 |
| 4 | C1-O2-C3-O4 0°; O2-C3-C5-C6 164°; C3-C5-C6-O7 -116°; C5-C6-C8-C9 63°; C6-C8-C9-O10 -24° | 0.015 |
| 5 | C1-O2-C3-O4 -1°; O2-C3-C5-C6 160°; C3-C5-C6-O7 -115°; C5-C6-C8-C9 64°; C6-C8-C9-O10 -37° | 0.018 |